Relaxed molecules: calculated positions (Å); atoms in the order of the SMILES, hydrogens last

C=C[C@@H](CC)N/C=C/B(O)O

Positions:
C1 3.24 1.44 1.29
C2 2.51 0.61 0.55
C3 1.05 0.80 0.28
C4 0.78 1.28 -1.16
C5 1.23 0.30 -2.23
N6 0.35 -0.44 0.59
C7 -1.02 -0.46 0.66
C8 -1.83 -1.53 0.54
B9 -3.34 -1.39 0.73
O10 -4.22 -2.44 0.61
O11 -3.88 -0.17 1.03
H12 2.79 2.30 1.78
H13 4.30 1.28 1.44
H14 2.99 -0.24 0.08
H15 0.67 1.56 0.96
H16 -0.29 1.46 -1.26
H17 1.28 2.24 -1.29
H18 0.74 -0.66 -2.12
H19 0.98 0.68 -3.22
H20 2.31 0.15 -2.21
H21 0.78 -1.28 0.24
H22 -1.45 0.51 0.89
H23 -1.37 -2.49 0.30
H24 -3.79 -3.27 0.40
H25 -4.83 -0.23 1.12

Cc1ccc([C@@H]2CC[C@H]2OC(F)(F)F)cc1

Positions:
C1 -0.70 3.04 3.47
C2 -0.62 1.96 2.42
C3 -0.38 2.27 1.09
C4 -0.34 1.28 0.11
C5 -0.52 -0.06 0.45
C6 -0.48 -1.12 -0.60
C7 -0.02 -2.56 -0.26
C8 0.63 -2.63 -1.66
C9 0.63 -1.09 -1.65
O10 0.26 -0.40 -2.85
C11 1.23 -0.26 -3.75
F12 2.27 0.45 -3.30
F13 0.74 0.36 -4.81
F14 1.73 -1.44 -4.16
C15 -0.76 -0.37 1.79
C16 -0.81 0.62 2.76
H17 -0.38 2.66 4.44
H18 -1.72 3.40 3.58
H19 -0.08 3.89 3.20
H20 -0.22 3.31 0.80
H21 -0.15 1.55 -0.92
H22 -1.43 -1.18 -1.13
H23 0.73 -2.55 0.53
H24 -0.78 -3.29 -0.02
H25 -0.07 -3.00 -2.40
H26 1.59 -3.13 -1.77
H27 1.55 -0.67 -1.25
H28 -0.90 -1.41 2.08
H29 -0.99 0.35 3.79

CC(C)C[C@@](N)(O)CO

Positions:
C1 0.42 2.36 -1.34
C2 0.07 1.37 -0.24
C3 0.81 1.73 1.04
C4 0.36 -0.05 -0.74
C5 -0.05 -1.22 0.15
N6 0.06 -2.52 -0.55
O7 0.84 -1.28 1.24
C8 -1.48 -1.14 0.65
O9 -1.76 -2.25 1.48
H10 1.49 2.31 -1.57
H11 -0.13 2.15 -2.26
H12 0.20 3.38 -1.04
H13 -1.01 1.45 -0.05
H14 0.53 1.09 1.87
H15 0.63 2.77 1.31
H16 1.89 1.60 0.89
H17 1.43 -0.15 -0.93
H18 -0.15 -0.18 -1.70
H19 -0.33 -2.45 -1.48
H20 1.04 -2.75 -0.64
H21 0.42 -1.87 1.89
H22 -2.17 -1.09 -0.20
H23 -1.62 -0.24 1.26
H24 -1.46 -3.01 0.97

N#C[C@@](O)(CC(F)F)C(N)=O

Positions:
N1 -2.49 0.33 -1.15
C2 -1.57 0.52 -0.48
C3 -0.37 0.70 0.38
O4 -0.66 1.59 1.41
C5 0.05 -0.64 1.01
C6 -0.34 -1.90 0.28
F7 0.07 -2.97 1.01
F8 0.29 -1.99 -0.93
C9 0.74 1.36 -0.49
N10 1.23 0.65 -1.51
O11 1.09 2.49 -0.20
H12 -0.17 2.40 1.19
H13 1.13 -0.65 1.18
H14 -0.44 -0.67 1.98
H15 -1.41 -2.00 0.10
H16 0.93 -0.29 -1.69
H17 1.93 1.07 -2.09

C=C=CC=O

Positions:
C1 -0.96 1.62 -0.17
C2 -0.58 0.37 -0.16
C3 -0.15 -0.87 -0.13
C4 1.23 -1.16 0.30
O5 1.68 -2.28 0.35
H6 -0.84 2.23 -1.06
H7 -1.42 2.07 0.70
H8 -0.78 -1.70 -0.40
H9 1.83 -0.28 0.57

C#CC[C@@H](C#N)CB(O)O

Positions:
C1 0.73 -2.17 -2.54
C2 -0.09 -1.89 -1.71
C3 -1.07 -1.51 -0.70
C4 -0.80 -0.10 -0.14
C5 -1.88 0.26 0.78
N6 -2.73 0.51 1.52
C7 0.56 0.01 0.56
B8 0.94 1.47 1.00
O9 0.33 2.51 0.36
O10 1.89 1.61 1.98
H11 1.45 -2.43 -3.28
H12 -2.07 -1.55 -1.13
H13 -1.04 -2.23 0.12
H14 -0.83 0.61 -0.97
H15 1.32 -0.35 -0.13
H16 0.59 -0.66 1.42
H17 0.58 3.39 0.66
H18 2.12 2.52 2.20